Computed positions (Å), relaxed positions (Å), forces (eV/Å, ±0.009) and work on the way back, half of force times distance (eV), distorted molecules. Atoms in the order of the SMILES, hydrogens last

C=C[C@@H](Br)O/C=C\C=O

16
positions, relaxed positions, forces, work
C 1.926 0.690 -1.548 1.972 0.701 -1.560 2.088 2.359 -1.788 0.072
C 2.159 -0.348 -0.772 2.174 -0.340 -0.757 -2.147 -0.079 1.283 -0.007
C 1.159 -0.942 0.221 1.154 -0.872 0.182 0.373 4.451 -0.830 0.171
Br 1.923 -0.779 2.102 1.886 -0.776 2.026 -0.619 -0.171 -1.160 0.055
O -0.086 -0.143 0.079 -0.026 -0.151 0.094 6.683 -0.009 -1.923 0.186
C -1.050 -0.723 0.605 -1.098 -0.701 0.721 -7.284 -0.412 4.169 0.412
C -2.253 -0.041 0.795 -2.264 -0.052 0.819 0.573 -1.694 -0.107 0.005
C -2.544 1.313 0.318 -2.480 1.301 0.306 16.941 -8.160 -2.569 0.606
O -3.440 1.880 0.406 -3.551 1.868 0.375 -16.584 9.352 2.040 0.833
H 2.778 1.185 -2.206 2.753 1.037 -2.224 -1.682 -1.578 1.373 0.125
H 1.054 1.315 -1.564 1.033 1.233 -1.567 -0.510 -0.324 0.242 0.018
H 3.065 -0.835 -0.770 3.118 -0.867 -0.744 1.937 -0.956 -0.075 0.066
H 0.993 -1.946 0.036 0.978 -1.938 0.049 -0.625 -1.956 0.044 -0.003
H -0.931 -1.643 1.198 -0.948 -1.695 1.126 0.187 0.082 -0.735 0.023
H -3.111 -0.497 1.293 -3.093 -0.544 1.305 0.526 -0.309 -0.077 0.012
H -1.651 1.826 -0.185 -1.608 1.795 -0.150 0.142 -0.596 0.114 0.014

Sum of the work: 2.589 eV. Energy above the relaxed shape: 2.385 eV

Nc1ccc(/C=C/[C@@H](O)c2ccc(N)cc2)cc1

34
positions, relaxed positions, forces, work
N -0.764 0.366 6.239 -0.936 0.201 6.194 -4.507 -21.454 -14.008 2.473
C -0.508 0.354 4.868 -0.445 0.367 4.899 -0.245 -0.225 4.753 0.064
C -0.028 1.524 4.581 -0.010 1.615 4.453 1.764 7.078 -4.817 0.646
C 0.450 1.711 3.263 0.415 1.780 3.142 -0.405 0.712 -1.102 0.098
C 0.442 0.761 2.243 0.427 0.719 2.235 0.366 -3.362 -0.739 0.071
C 0.994 0.871 0.790 0.902 0.948 0.869 -2.158 11.968 16.315 1.204
C 0.987 0.130 -0.077 1.098 0.029 -0.085 2.341 -17.360 -13.639 1.061
C 1.566 0.325 -1.463 1.580 0.377 -1.460 2.103 3.590 0.423 0.109
O 2.989 -0.148 -1.758 2.834 -0.246 -1.725 -11.460 -0.589 -14.772 0.673
C 0.633 -0.052 -2.520 0.600 -0.071 -2.517 -4.404 6.194 3.836 0.020
C -0.712 0.602 -2.637 -0.642 0.557 -2.607 2.927 -0.837 1.250 0.140
C -1.556 0.141 -3.629 -1.578 0.163 -3.550 -2.089 5.006 4.538 0.257
C -1.247 -0.873 -4.386 -1.294 -0.882 -4.433 -0.101 -5.225 -6.340 0.175
N -2.177 -1.307 -5.445 -2.210 -1.240 -5.428 -0.941 7.432 3.838 0.297
C -0.001 -1.511 -4.395 -0.054 -1.512 -4.345 -2.312 4.108 3.370 0.143
C 0.803 -0.955 -3.352 0.882 -1.111 -3.397 6.490 -11.290 -7.335 1.302
C -0.022 -0.516 2.624 -0.021 -0.526 2.692 -0.469 1.790 3.330 0.104
C -0.494 -0.670 3.994 -0.449 -0.702 3.996 1.821 2.778 -4.703 -0.008
H -0.822 -0.822 6.524 -0.866 -0.738 6.549 -0.032 5.053 -0.243 0.210
H -0.668 0.862 6.854 -0.590 0.873 6.858 2.952 12.798 14.380 0.214
H -0.221 2.486 5.170 -0.007 2.456 5.134 0.674 -1.828 -0.488 0.108
H 0.697 2.647 2.823 0.751 2.756 2.816 0.458 1.224 0.659 0.077
H 1.205 1.862 0.627 1.114 1.985 0.622 0.835 2.558 -0.682 0.121
H 0.948 -1.076 0.092 0.919 -1.026 0.093 -0.744 2.673 -0.156 0.078
H 1.662 1.472 -1.458 1.689 1.466 -1.524 -0.015 -1.264 -0.541 0.021
H 3.360 -0.116 -1.071 3.398 -0.076 -0.968 8.667 0.748 15.842 0.995
H -0.940 1.327 -1.831 -0.883 1.362 -1.924 -0.312 -0.280 -1.011 0.033
H -2.542 0.649 -3.583 -2.533 0.668 -3.611 0.520 -0.710 -0.669 0.005
H -2.061 -2.153 -5.748 -2.107 -2.187 -5.756 0.612 -5.892 -1.909 0.094
H -3.151 -1.016 -5.255 -3.169 -1.044 -5.190 1.081 -0.661 -0.335 -0.011
H 0.105 -2.315 -5.033 0.185 -2.316 -5.029 1.104 -1.461 -0.884 0.043
H 1.897 -1.706 -3.385 1.840 -1.603 -3.343 -2.853 2.740 0.683 0.237
H 0.041 -1.379 2.022 -0.045 -1.371 2.018 -0.128 -0.701 -0.671 0.004
H -0.694 -1.587 4.220 -0.800 -1.672 4.323 -1.539 -5.308 1.830 0.401

Sum of the work: 11.461 eV. Energy above the relaxed shape: 11.199 eV

COc1ccc(C[C@@H](C#N)C(=O)O)cc1

26
positions, relaxed positions, forces, work
C 3.266 2.421 1.406 3.195 2.478 1.480 -6.773 4.964 7.599 0.663
O 2.016 2.715 0.665 2.031 2.734 0.717 3.920 -1.800 1.963 0.063
C 1.456 1.571 0.239 1.385 1.658 0.202 -7.268 6.241 -4.331 0.610
C 1.740 0.268 0.199 1.799 0.338 0.365 7.105 2.850 4.897 0.716
C 1.120 -0.772 -0.244 1.052 -0.689 -0.208 -4.412 4.020 -1.507 0.290
C -0.081 -0.493 -0.788 -0.099 -0.428 -0.942 -1.653 -1.425 -3.909 0.270
C -0.951 -1.585 -1.555 -0.923 -1.546 -1.518 -4.336 6.591 2.785 0.119
C -1.920 -2.079 -0.395 -1.936 -2.129 -0.506 -2.794 -3.569 -4.975 0.388
C -1.334 -2.697 0.680 -1.257 -2.776 0.617 5.182 -3.846 5.148 0.189
N -0.615 -3.277 1.454 -0.678 -3.317 1.458 -2.945 2.234 -2.799 0.042
C -3.020 -1.225 -0.041 -2.918 -1.047 -0.087 1.415 4.835 2.390 0.448
O -3.548 -0.468 -0.803 -3.560 -0.421 -0.887 -1.293 -0.795 -0.391 0.005
O -2.981 -0.850 1.355 -2.988 -0.869 1.235 4.905 -6.953 -2.333 0.189
C -0.320 0.796 -1.090 -0.495 0.904 -1.099 -5.789 8.153 -1.515 0.954
C 0.191 2.129 -0.528 0.234 1.936 -0.537 7.028 -30.310 8.428 3.038
H 3.931 1.946 0.918 3.964 1.994 0.875 4.607 -3.258 -3.495 0.073
H 3.547 3.420 1.852 3.552 3.446 1.815 0.293 -0.973 -1.246 0.011
H 2.945 1.926 2.494 2.969 1.854 2.347 0.848 0.394 -3.008 0.217
H 2.671 0.212 0.789 2.686 0.096 0.927 -0.076 -1.092 -0.409 0.035
H 1.239 -1.686 -0.208 1.380 -1.712 -0.070 2.873 -8.588 1.064 0.388
H -1.761 -0.994 -2.360 -1.500 -1.192 -2.370 2.849 -2.109 2.058 0.570
H -0.423 -2.387 -1.808 -0.284 -2.362 -1.855 2.085 -3.086 -1.771 0.148
H -2.539 -2.959 -0.974 -2.533 -2.890 -1.016 1.302 1.435 1.246 0.027
H -3.603 -0.265 1.341 -3.627 -0.160 1.386 -5.921 5.928 0.563 0.395
H -1.389 1.066 -1.762 -1.387 1.131 -1.669 3.070 -1.164 1.646 0.042
H 0.051 2.864 -0.821 -0.067 2.967 -0.659 -4.221 21.322 -8.101 0.691

Sum of the work: 10.580 eV. Energy above the relaxed shape: 10.473 eV